## Dissociation curves (computed, isolated molecules, molecules kept rigid in the shapes that they have in contact, zero with the same shapes far apart, ±0.1 kcal/mol)

### CSCCl and C#N, Cl···C

distance (Å)  energy (kcal/mol)
2.95          -2.2
3.15          -3.6
3.35          -3.9
3.55          -3.7
3.75          -3.3
4.05          -2.7
4.35          -2.1
4.85          -1.4
5.35          -0.9
6.35          -0.4
7.35          -0.2
9.35          -0.1

### CC(=O)CCBr and CC(C)=O, C···O

distance (Å)  energy (kcal/mol)
2.59          -4.0
2.79          -6.7
2.99          -7.3
3.19          -7.0
3.39          -6.2
3.69          -4.9
3.99          -3.8
4.49          -2.4
4.99          -1.6
5.99          -0.7
6.99          -0.4
8.99          -0.1

### C1CSCS1 and CBr, S···Br

distance (Å)  energy (kcal/mol)
3.91          -2.5
4.11          -3.6
4.31          -3.9
4.51          -3.8
4.71          -3.4
5.01          -2.6
5.31          -2.0
5.81          -1.2
6.31          -0.7
7.31          -0.3
8.31          -0.1
10.31         0.0

### CN(C)C and NO, N···H

distance (Å)  energy (kcal/mol)
1.43          -2.3
1.63          -8.4
1.83          -9.7
2.03          -9.0
2.23          -7.7
2.53          -5.6
2.83          -3.9
3.33          -2.1
3.83          -1.2
4.83          -0.4
5.83          -0.2
7.83          0.0

### O=C1C[C@@H](Cl)N1 and O=c1cccc[nH]1, H···O

distance (Å)  energy (kcal/mol)
1.39          -6.7
1.59          -16.7
1.79          -18.8
1.99          -17.7
2.19          -15.4
2.49          -11.9
2.79          -8.9
3.29          -5.6
3.79          -3.6
4.79          -1.7
5.79          -0.9
7.79          -0.4

### C=CCCOC and Nc1ccccc1, O···H

distance (Å)  energy (kcal/mol)
1.61          -2.7
1.81          -5.9
2.01          -6.6
2.21          -6.2
2.41          -5.5
2.71          -4.2
3.01          -3.2
3.51          -2.0
4.01          -1.2
5.01          -0.5
6.01          -0.3
8.01          -0.1